Computed positions (nm) and forces (kJ/mol/nm, ±9), a distorted molecule. Atoms in the order of the SMILES, hydrogens last

CC(CN)=[N+]=[N-]

Energy above the relaxed shape: 737.1 kJ/mol

{"atoms": ["C", "C", "C", "N", "N", "N", "H", "H", "H", "H", "H", "H", "H"],
 "positions": [[-0.1127, 0.1281, -0.0227], [0.0252, 0.0297, -0.0559], [0.0767, -0.0371, 0.0501], [0.0038, -0.1138, 0.1427], [0.0323, 0.0067, -0.1599], [0.0669, -0.0563, -0.2905], [-0.0728, 0.2234, 0.0334], [-0.1481, 0.1471, -0.129], [-0.163, 0.0809, 0.0335], [0.1684, -0.0786, 0.0218], [0.1236, 0.0448, 0.1119], [0.0439, -0.13, 0.2203], [-0.0181, -0.2, 0.1001]],
 "forces": [[9260.0, 7243.0, -7621.0], [-7780.0, 7436.0, 17742.0], [4908.0, 963.0, 6012.0], [-5086.0, 980.0, -6596.0], [4388.0, -8624.0, -29320.0], [-1936.0, 3675.0, 7095.0], [-788.0, -1606.0, -1344.0], [-26.0, 49.0, 1762.0], [-6914.0, -6324.0, 6956.0], [1315.0, -1485.0, -1008.0], [-520.0, -265.0, -74.0], [3728.0, -987.0, 6606.0], [-549.0, -1056.0, -211.0]]}